## Enthalpies of isomers, computed (gas phase, 298.15 K, machine-learned potential, ±0.011 eV)

### C11H15BrN2

isomer: relative enthalpy (eV)
Cc1cncc2c1[C@H](C)[C@H](N)[C@H](Br)C2: 0.159
Cc1cncc2c1[C@H](C)[C@@H](N)[C@H](Br)C2: 0.048
Cc1cncc2c1[C@H](C)[C@H](N)[C@@H](Br)C2: 0.035
Cc1cncc2c1[C@H](C)[C@@H](N)[C@@H](Br)C2: 0.000

### C16H15FS

Fc1ccc([C@H]2C=CCC[C@H]2c2cccs2)cc1: 0.045
Fc1ccc([C@H]2C=CCC[C@@H]2c2cccs2)cc1: 0.000